Relaxed molecules, computed positions (Å). Atoms in the order of the SMILES, hydrogens last

16
C4H8N2O2
C -2.086 1.339 0.211
N -0.997 0.831 -0.609
C -0.236 -0.096 -0.194
C 0.878 -0.564 -1.099
N 2.173 -0.298 -0.452
C -0.357 -0.787 1.157
O -1.417 -1.006 1.680
O 0.801 -1.150 1.711
H -2.301 2.353 -0.113
H -2.970 0.727 0.037
H -1.877 1.320 1.279
H 0.799 -1.642 -1.242
H 0.753 -0.070 -2.062
H 2.921 -0.777 -0.933
H 2.379 0.692 -0.486
H 1.537 -0.874 1.113

Bonds of each atom but hydrogen, with their lengths:
C1: N2 1.455, H9 1.086, H10 1.089, H11 1.088
N2: C1 1.455, C3 1.269
C3: N2 1.269, C4 1.510, C6 1.522
C4: C3 1.510, N5 1.472, H12 1.090, H13 1.090
N5: C4 1.472, H14 1.010, H15 1.012
C6: C3 1.522, O7 1.202, O8 1.334
O7: C6 1.202
O8: C6 1.334, H16 0.988

Double bonds: N2=C3, C6=O7

SMILES: C/N=C(/CN)C(=O)O

---

11
C3H4N2O2
N 1.099 0.378 1.900
C 0.617 -0.739 1.103
C -0.086 -0.370 -0.134
C -0.651 -0.017 -1.136
N -1.309 0.404 -2.294
O -1.399 1.612 -2.471
O -1.741 -0.467 -3.037
H 0.328 0.976 2.164
H 1.736 0.945 1.356
H -0.053 -1.345 1.711
H 1.459 -1.378 0.841

Bonds of each atom but hydrogen, with their lengths:
N1: C2 1.454, H8 1.011, H9 1.012
C2: N1 1.454, C3 1.470, H10 1.089, H11 1.089
C3: C2 1.470, C4 1.203
C4: C3 1.203, N5 1.397
N5: C4 1.397, O6 1.224, O7 1.224
O6: N5 1.224
O7: N5 1.224

Double bond: N5=O6
Triple bond: C3#C4

SMILES: NCC#C[N+](=O)[O-]

---

22
C10H8ClNO2
C 3.269 0.260 1.474
C 2.088 0.819 1.743
C 0.864 0.745 0.956
C 0.557 -0.328 0.212
C -0.615 -0.464 -0.653
C -0.895 -1.711 -1.218
C -2.000 -1.902 -2.039
C -2.834 -0.827 -2.303
Cl -4.210 -1.045 -3.328
C -2.579 0.428 -1.761
C -1.473 0.603 -0.945
N 1.994 1.635 2.979
O 2.984 1.739 3.685
O 0.913 2.159 3.211
H 3.397 -0.299 0.560
H 4.096 0.367 2.155
H 0.202 1.596 1.015
H 1.208 -1.195 0.254
H -0.241 -2.547 -1.008
H -2.211 -2.868 -2.470
H -3.237 1.253 -1.985
H -1.276 1.585 -0.538

Bonds of each atom but hydrogen, with their lengths:
C1: C2 1.334, H15 1.079, H16 1.077
C2: C1 1.334, C3 1.457, N12 1.484
C3: C2 1.457, C4 1.341, H17 1.080
C4: C3 1.341, C5 1.463, H18 1.085
C5: C4 1.463, C6 1.397, C11 1.400
C6: C5 1.397, C7 1.390, H19 1.082
C7: C6 1.390, C8 1.386, H20 1.079
C8: C7 1.386, Cl9 1.730, C10 1.391
Cl9: C8 1.730
C10: C8 1.391, C11 1.386, H21 1.079
C11: C5 1.400, C10 1.386, H22 1.081
N12: C2 1.484, O13 1.220, O14 1.224
O13: N12 1.220
O14: N12 1.224

Double bonds: C1=C2, C3=C4, N12=O13
Aromatic bonds: C5:C6, C5:C11, C6:C7, C7:C8, C8:C10, C10:C11

SMILES: C=C(/C=C/c1ccc(Cl)cc1)[N+](=O)[O-]

---

28
C12H14O2
O 3.426 0.406 -0.051
C 2.275 0.681 -0.815
C 1.096 -0.070 -0.282
C 1.136 -0.848 0.798
C -0.036 -1.599 1.370
C -1.330 -1.382 0.636
C -1.685 -2.197 -0.438
C -2.861 -1.969 -1.145
C -3.698 -0.919 -0.786
C -3.353 -0.100 0.284
C -2.176 -0.332 0.987
C 1.982 2.167 -0.816
C 2.290 2.992 0.343
O 3.144 3.001 -0.819
H 4.067 1.085 -0.286
H 2.442 0.381 -1.858
H 0.171 0.059 -0.833
H 2.080 -0.962 1.316
H 0.205 -2.665 1.386
H -0.156 -1.304 2.416
H -1.035 -3.015 -0.720
H -3.126 -2.615 -1.971
H -4.614 -0.744 -1.331
H -4.001 0.716 0.573
H -1.909 0.308 1.819
H 1.199 2.489 -1.494
H 1.745 3.913 0.501
H 2.724 2.523 1.214

Bonds of each atom but hydrogen, with their lengths:
O1: C2 1.409, H15 0.963
C2: O1 1.409, C3 1.496, C12 1.515, H16 1.098
C3: C2 1.496, C4 1.332, H17 1.084
C4: C3 1.332, C5 1.505, H18 1.083
C5: C4 1.505, C6 1.503, H19 1.093, H20 1.093
C6: C5 1.503, C7 1.394, C11 1.393
C7: C6 1.394, C8 1.391, H21 1.082
C8: C7 1.391, C9 1.390, H22 1.082
C9: C8 1.390, C10 1.391, H23 1.080
C10: C9 1.391, C11 1.390, H24 1.081
C11: C6 1.393, C10 1.390, H25 1.083
C12: C2 1.515, C13 1.456, O14 1.430, H26 1.085
C13: C12 1.456, O14 1.442, H27 1.082, H28 1.080
O14: C12 1.430, C13 1.442

Double bond: C3=C4
Aromatic bonds: C6:C7, C6:C11, C7:C8, C8:C9, C9:C10, C10:C11

SMILES: O[C@@H](/C=C/Cc1ccccc1)[C@H]1CO1